Tautomers, computed (gas phase, 298.15 K, ±1.8 kJ/mol)

tautomer A: tautomer B | ΔH (A to B) (kJ/mol) | ΔG (A to B) (kJ/mol)
CS(=O)(=O)CC#CCC=O: CS(=O)(=O)CC#CC=CO | 0.3 | 3.1
CSCC#CCC(C)=O: C=C(O)CC#CCSC | 47.8 | 50.4
CSCC#CCC(C)=O: CSCC#CC=C(C)O | 10.2 | 12.5
CSCC#CCNC(C)=O: CSCC#CCN=C(C)O | 52.2 | 53.0
CSCC#CCNC(C)=O: C=C(O)NCC#CCSC | 100.5 | 104.3
CSCC#CCOC(C)=O: C=C(O)OCC#CCSC | 112.8 | 113.4
CSCC#CC[N+](=O)[O-]: CSCC#CC=[N+]([O-])O | 30.0 | 30.6
N#CCC#CCC(=O)O: N#CCC#CC=C(O)O | 66.3 | 67.2